**Bond lengths and angles of c1ccc2cc3c(cc2c1)CCNC3, computed (isolated molecules, atoms numbered as in the SMILES, hydrogens last)**

| bond | length (Å) |
| --- | --- |
| C1:C2 | 1.414 |
| C2:C3 | 1.370 |
| C3:C4 | 1.418 |
| C4:C5 | 1.413 |
| C5:C6 | 1.374 |
| C6:C7 | 1.420 |
| C7:C8 | 1.375 |
| C8:C9 | 1.413 |
| C9:C10 | 1.418 |
| C7-C11 | 1.509 |
| C11-C12 | 1.518 |
| C12-N13 | 1.457 |
| N13-C14 | 1.455 |
| C10:C1 | 1.370 |
| C9:C4 | 1.418 |
| C14-C6 | 1.509 |

| angle | value (degrees) |
| --- | --- |
| C2-C1-C10 | 120.3 |
| C1-C2-C3 | 120.3 |
| C2-C3-C4 | 120.6 |
| C3-C4-C5 | 122.3 |
| C3-C4-C9 | 119.1 |
| C5-C4-C9 | 118.7 |
| C4-C5-C6 | 121.7 |
| C5-C6-C7 | 119.8 |
| C5-C6-C14 | 119.9 |
| C7-C6-C14 | 120.3 |
| C6-C7-C8 | 119.2 |
| C6-C7-C11 | 120.1 |
| C8-C7-C11 | 120.7 |
| C7-C8-C9 | 121.9 |